Calculated bonds broken and formed (isolated molecules, 298.15 K, bond dissociation enthalpies in kcal/mol, ±0.5 kcal/mol)

CC(=O)CBCCl + water, O → CC(=O)CBCO + hydrogen chloride, Cl
Broken: C-Cl in CC(=O)CBCCl 75.9, O-H in water, O 118.6
Formed: C-O in CC(=O)CBCO 83.1, Cl-H in hydrogen chloride, Cl 103.0
ΔH = 194.5 - 186.1 = 8.4 kcal/mol

CC(=O)OCBN(C)C + chloromethane, CCl → trimethylamine, CN(C)C + CC(=O)OCBCl
Broken: N-B in CC(=O)OCBN(C)C 131.2, C-Cl in chloromethane, CCl 83.6
Formed: N-C in trimethylamine, CN(C)C 78.8, B-Cl in CC(=O)OCBCl 124.7
ΔH = 214.8 - 203.5 = 11.3 kcal/mol

CC(C)(C)CBBr + hydrogen, [H][H] → CBBr + isobutane, CC(C)C
Broken: C-C in CC(C)(C)CBBr 78.0, H-H in hydrogen, [H][H] 104.1
Formed: C-H in CBBr 95.2, C-H in isobutane, CC(C)C 96.8
ΔH = 182.1 - 192.0 = -9.9 kcal/mol